## Conformers of C=C(N)c1nnc(OCN)c2c(OC)c(C)cc(C)c12 (calculated, gas phase, atoms numbered as in the SMILES, hydrogens last, from a machine-learned potential, ±0.004 eV)

conformer: shape | relative energy (eV)
1: C1-C2-N3-H23 20°; C1-C2-C4-N5 -125°; N6-C7-O8-C9 0°; C7-O8-C9-N10 -72°; O8-C9-N10-H27 -56° | 0.000
2: C1-C2-N3-H23 -147°; C1-C2-C4-N5 126°; N6-C7-O8-C9 3°; C7-O8-C9-N10 -73°; O8-C9-N10-H27 65° | 0.007
3: C1-C2-N3-H23 20°; C1-C2-C4-N5 -122°; N6-C7-O8-C9 0°; C7-O8-C9-N10 71°; O8-C9-N10-H27 -66° | 0.021
4: C1-C2-N3-H23 -146°; C1-C2-C4-N5 123°; N6-C7-O8-C9 -3°; C7-O8-C9-N10 -177°; O8-C9-N10-H27 59° | 0.090